Effects of one substituent, calculated (gas phase, 298.15 K, ±0.5 kcal/mol)

Bond dissociation enthalpy

substituent: molecule | product | bond dissociation enthalpy (kcal/mol)
bromo: COC(=O)CC(Br)CN | COC(=O)C[CH]Br + [CH2]N | 83.7
2-hydroxyethyl: COC(=O)CC(CN)CCO | COC(=O)C[CH]CCO + [CH2]N | 79.7
methylthio: COC(=O)CC(CN)SC | COC(=O)C[CH]SC + [CH2]N | 76.4
dihydroxyboryl: COC(=O)CC(CN)B(O)O | COC(=O)C[CH]B(O)O + [CH2]N | 78.4
formyl: COC(=O)CC(C=O)CN | COC(=O)C[CH]C=O + [CH2]N | 74.3
hydroxy: COC(=O)CC(O)CN | COC(=O)C[CH]O + [CH2]N | 80.7
isopropenyl: C=C(C)C(CN)CC(=O)OC | C=C(C)[CH]CC(=O)OC + [CH2]N | 68.7
H: COC(=O)CCCN | [CH2]CC(=O)OC + [CH2]N | 83.2

Deprotonation enthalpy

substituent: molecule | product | deprotonation enthalpy (kcal/mol)
formyl: N#CCC#CCC=O | N#CCC#C[CH-]C=O | 339.2
carboxy: N#CCC#CCC(=O)O | N#CCC#C[CH-]C(=O)O | 343.6
methoxycarbonyl: COC(=O)CC#CCC#N | COC(=O)[CH-]C#CCC#N | 346.1
methylsulfonyl: CS(=O)(=O)CC#CCC#N | CS(=O)(=O)[CH-]C#CCC#N | 342.2
acetyl: CC(=O)CC#CCC#N | CC(=O)[CH-]C#CCC#N | 342.7
nitro: N#CCC#CC[N+](=O)[O-] | N#CCC#C[CH-][N+](=O)[O-] | 333.5
carbamoyl: N#CCC#CCC(N)=O | N#CCC#C[CH-]C(N)=O | 347.6
cyano: N#CCC#CCC#N | N#C[CH-]C#CCC#N | 341.6

Proton affinity

substituent: molecule | product | proton affinity (kcal/mol)
cyano: N#Cc1cccc(C(=O)O)n1 | N#Cc1cccc(C(=O)O)[nH+]1 | 206.0
cyclopropyl: O=C(O)c1cccc(C2CC2)n1 | O=C(O)c1cccc(C2CC2)[nH+]1 | 223.8
ethynyl: C#Cc1cccc(C(=O)O)n1 | C#Cc1cccc(C(=O)O)[nH+]1 | 218.9
chloro: O=C(O)c1cccc(Cl)n1 | O=C(O)c1cccc(Cl)[nH+]1 | 212.9
acetyl: CC(=O)c1cccc(C(=O)O)n1 | CC(=O)c1cccc(C(=O)O)[nH+]1 | 217.8
acetoxy: CC(=O)Oc1cccc(C(=O)O)n1 | CC(=O)Oc1cccc(C(=O)O)[nH+]1 | 221.1
trifluoromethyl: O=C(O)c1cccc(C(F)(F)F)n1 | O=C(O)c1cccc(C(F)(F)F)[nH+]1 | 209.0
tert-butyl: CC(C)(C)c1cccc(C(=O)O)n1 | CC(C)(C)c1cccc(C(=O)O)[nH+]1 | 225.9
phenyl: O=C(O)c1cccc(-c2ccccc2)n1 | O=C(O)c1cccc(-c2ccccc2)[nH+]1 | 225.2
carboxy: O=C(O)c1cccc(C(=O)O)n1 | O=C(O)c1cccc(C(=O)O)[nH+]1 | 217.0
carbamoyl: NC(=O)c1cccc(C(=O)O)n1 | NC(=O)c1cccc(C(=O)O)[nH+]1 | 216.7
aminomethyl: NCc1cccc(C(=O)O)n1 | NCc1cccc(C(=O)O)[nH+]1 | 229.0
formyl: O=Cc1cccc(C(=O)O)n1 | O=Cc1cccc(C(=O)O)[nH+]1 | 213.9
benzyl: O=C(O)c1cccc(Cc2ccccc2)n1 | O=C(O)c1cccc(Cc2ccccc2)[nH+]1 | 227.4
isopropyl: CC(C)c1cccc(C(=O)O)n1 | CC(C)c1cccc(C(=O)O)[nH+]1 | 224.3
methoxy: COc1cccc(C(=O)O)n1 | COc1cccc(C(=O)O)[nH+]1 | 220.0
methoxycarbonyl: COC(=O)c1cccc(C(=O)O)n1 | COC(=O)c1cccc(C(=O)O)[nH+]1 | 220.2
hydroxymethyl: O=C(O)c1cccc(CO)n1 | O=C(O)c1cccc(CO)[nH+]1 | 224.9
acetamido: CC(=O)Nc1cccc(C(=O)O)n1 | CC(=O)Nc1cccc(C(=O)O)[nH+]1 | 225.5
methylthio: CSc1cccc(C(=O)O)n1 | CSc1cccc(C(=O)O)[nH+]1 | 220.9